## Conformers, computed (gas phase, atoms numbered as in the SMILES, hydrogens last, ±0.4 kJ/mol)

### NC[C@H]1C[C@H](/C=C/c2ccccc2)CCC[C@@H]([N+](=O)[O-])[C@H]1NO

conformer: shape | ΔE (kJ/mol)
1: H24-N1-C2-C3 -164°; N1-C2-C3-C4 -55°; C4-C5-C6-C7 -111°; C6-C7-C8-C9 -164°; C16-C17-N18-O19 52°; hydrogen bond N22-H···O19 2.26 Å; hydrogen bond O23-H···N1 1.86 Å | 0.00
2: H24-N1-C2-C3 -81°; N1-C2-C3-C4 63°; C4-C5-C6-C7 116°; C6-C7-C8-C9 4°; C16-C17-N18-O19 65°; hydrogen bond N22-H···O19 2.18 Å | 0.04
3: H24-N1-C2-C3 72°; N1-C2-C3-C4 172°; C4-C5-C6-C7 115°; C6-C7-C8-C9 -13°; C16-C17-N18-O19 63°; hydrogen bond N22-H···O19 2.18 Å | 0.46
4: H24-N1-C2-C3 163°; N1-C2-C3-C4 165°; C4-C5-C6-C7 116°; C6-C7-C8-C9 -172°; C16-C17-N18-O19 -118°; hydrogen bond N22-H···O20 2.19 Å | 3.09
5: H24-N1-C2-C3 -57°; N1-C2-C3-C4 -59°; C4-C5-C6-C7 115°; C6-C7-C8-C9 -16°; C16-C17-N18-O19 -1° | 5.71

### NC[C@H]1C[C@H](C[C@H](O)C(F)F)CCCO1

1: H16-N1-C2-C3 52°; N1-C2-C3-C4 176°; C4-C5-C6-C7 59°; C5-C6-C7-O8 -79°; C6-C7-O8-H27 -58° | 0.00
2: H16-N1-C2-C3 74°; N1-C2-C3-C4 67°; C4-C5-C6-C7 175°; C5-C6-C7-O8 77°; C6-C7-O8-H27 173° | 3.38
3: H16-N1-C2-C3 66°; N1-C2-C3-C4 -69°; C4-C5-C6-C7 59°; C5-C6-C7-O8 -80°; C6-C7-O8-H27 -173° | 5.12
4: H16-N1-C2-C3 178°; N1-C2-C3-C4 173°; C4-C5-C6-C7 170°; C5-C6-C7-O8 77°; C6-C7-O8-H27 179° | 5.82
5: H16-N1-C2-C3 53°; N1-C2-C3-C4 176°; C4-C5-C6-C7 63°; C5-C6-C7-O8 -80°; C6-C7-O8-H27 -178° | 8.29

### NC[C@H]1C[C@@H](C[C@H](O)C(F)F)CCCO1

1: H16-N1-C2-C3 180°; N1-C2-C3-C4 180°; C4-C5-C6-C7 -175°; C5-C6-C7-O8 179°; C6-C7-O8-H27 180° | 0.00
2: H16-N1-C2-C3 -169°; N1-C2-C3-C4 64°; C4-C5-C6-C7 -61°; C5-C6-C7-O8 -58°; C6-C7-O8-H27 -57° | 2.78
3: H16-N1-C2-C3 172°; N1-C2-C3-C4 172°; C4-C5-C6-C7 -68°; C5-C6-C7-O8 75°; C6-C7-O8-H27 174° | 5.00
4: H16-N1-C2-C3 62°; N1-C2-C3-C4 179°; C4-C5-C6-C7 -177°; C5-C6-C7-O8 178°; C6-C7-O8-H27 -65° | 5.49
5: H16-N1-C2-C3 53°; N1-C2-C3-C4 -178°; C4-C5-C6-C7 -173°; C5-C6-C7-O8 -83°; C6-C7-O8-H27 -179° | 7.80